# Enthalpies of homolysis, calculated (gas phase, 298.15 K, some bonds left out, ±0.5 kcal/mol)

## COOC[SiH3]

bond,radicals formed,enthalpy of homolysis (kcal/mol)
C-O,[CH3] (methyl radical) + [O]OC[SiH3],66.7
O-O,C[O] (methoxy radical) + [O]C[SiH3],31.8
C-O,CO[O] + [CH2][SiH3],62.5
Si-H,COOC[SiH2] + [H] (hydrogen atom),92.4

## CN(C)C(O)CC(=O)CCl

bond,radicals formed,enthalpy of homolysis (kcal/mol)
C-N,[CH3] (methyl radical) + C[N]C(O)CC(=O)CCl,79.7
C-N,C[N]C + O=C(CCl)C[CH]O,79.6
C-O,CN(C)[CH]CC(=O)CCl + [OH] (hydroxyl radical),91.1
C-C,CN(C)[CH]O + [CH2]C(=O)CCl,79.7
C-C,[CH2]C(O)N(C)C + O=[C]CCl,85.4
C-C,CN(C)C(O)C[C]=O + [CH2]Cl,80.5
C-Cl,[CH2]C(=O)CC(O)N(C)C + [Cl] (chlorine atom),76.7
C-H,[CH2]N(C)C(O)CC(=O)CCl + [H] (hydrogen atom),92.6
C-H,CN(C)[C](O)CC(=O)CCl + [H] (hydrogen atom),91.3
O-H,CN(C)C([O])CC(=O)CCl + [H] (hydrogen atom),106.1
C-H,CN(C)C(O)[CH]C(=O)CCl + [H] (hydrogen atom),95.0
C-H,CN(C)C(O)CC(=O)[CH]Cl + [H] (hydrogen atom),90.1

## C=COC(C=CSC)c1ccc(C)cc1

bond,radicals formed,enthalpy of homolysis (kcal/mol)
C-O,[CH]=C (vinyl radical) + CSC=CC([O])c1ccc(C)cc1,101.5
C-O,C=C[O] + CSC=C[CH]c1ccc(C)cc1,45.6
C-C,C=CO[CH]c1ccc(C)cc1 + [CH]=CSC,88.4
C-S,[CH]=CC(OC=C)c1ccc(C)cc1 + C[S],86.5
C-S,C=COC(C=C[S])c1ccc(C)cc1 + [CH3] (methyl radical),67.4
C-C,C=CO[CH]C=CSC + Cc1cc[c]cc1,84.9
C-C,C=COC(C=CSC)c1cc[c]cc1 + [CH3] (methyl radical),103.3
C-H,[CH]=COC(C=CSC)c1ccc(C)cc1 + [H] (hydrogen atom),113.9
C-H,C=[C]OC(C=CSC)c1ccc(C)cc1 + [H] (hydrogen atom),110.5
C-H,C=CO[C](C=CSC)c1ccc(C)cc1 + [H] (hydrogen atom),78.7
C-H,C=COC([C]=CSC)c1ccc(C)cc1 + [H] (hydrogen atom),110.3
C-H,C=COC(C=[C]SC)c1ccc(C)cc1 + [H] (hydrogen atom),103.3
C-H,[CH2]SC=CC(OC=C)c1ccc(C)cc1 + [H] (hydrogen atom),94.6
C-H,C=COC(C=CSC)c1[c]cc(C)cc1 + [H] (hydrogen atom),112.8
C-H,C=COC(C=CSC)c1c[c]c(C)cc1 + [H] (hydrogen atom),112.5
C-H,[CH2]c1ccc(C(C=CSC)OC=C)cc1 + [H] (hydrogen atom),89.2

## CS(=O)(=O)c1ccc(Cc2ccccc2)nc1

bond,radicals formed,enthalpy of homolysis (kcal/mol)
C-S,[CH3] (methyl radical) + O=[S](=O)c1ccc(Cc2ccccc2)nc1,72.1
C-S,C[S](=O)=O + [c]1ccc(Cc2ccccc2)nc1,82.9
C-C,CS(=O)(=O)c1cc[c]nc1 + [CH2]c1ccccc1 (benzyl radical),88.5
C-C,[CH2]c1ccc(S(C)(=O)=O)cn1 + [c]1ccccc1 (phenyl radical),92.1
C-H,[CH2]S(=O)(=O)c1ccc(Cc2ccccc2)nc1 + [H] (hydrogen atom),104.4
C-H,CS(=O)(=O)c1[c]cc(Cc2ccccc2)nc1 + [H] (hydrogen atom),113.6
C-H,CS(=O)(=O)c1c[c]c(Cc2ccccc2)nc1 + [H] (hydrogen atom),113.4
C-H,CS(=O)(=O)c1ccc([CH]c2ccccc2)nc1 + [H] (hydrogen atom),81.6
C-H,CS(=O)(=O)c1ccc(Cc2[c]cccc2)nc1 + [H] (hydrogen atom),112.5
C-H,CS(=O)(=O)c1ccc(Cc2c[c]ccc2)nc1 + [H] (hydrogen atom),112.6
C-H,CS(=O)(=O)c1ccc(Cc2cc[c]cc2)nc1 + [H] (hydrogen atom),112.9
C-H,CS(=O)(=O)c1[c]nc(Cc2ccccc2)cc1 + [H] (hydrogen atom),107.8

## CP(C)c1ncccc1C(F)(F)F

bond,radicals formed,enthalpy of homolysis (kcal/mol)
C-P,[CH3] (methyl radical) + C[P]c1ncccc1C(F)(F)F,71.2
C-P,C[P]C + FC(F)(F)c1[c]nccc1,78.9
C-C,CP(C)c1[c]cccn1 + F[C](F)F,107.4
C-F,CP(C)c1ncccc1[C](F)F + [F] (fluorine atom),118.8
C-H,[CH2]P(C)c1ncccc1C(F)(F)F + [H] (hydrogen atom),98.5
C-H,CP(C)c1n[c]ccc1C(F)(F)F + [H] (hydrogen atom),107.2
C-H,CP(C)c1nc[c]cc1C(F)(F)F + [H] (hydrogen atom),113.8
C-H,CP(C)c1ncc[c]c1C(F)(F)F + [H] (hydrogen atom),113.0

## C=CN(C)CCCO

bond,radicals formed,enthalpy of homolysis (kcal/mol)
C-N,[CH]=C (vinyl radical) + C[N]CCCO,94.5
C-N,C=C[N]CCCO + [CH3] (methyl radical),69.0
C-N,C=C[N]C + [CH2]CCO,71.6
C-C,[CH2]N(C)C=C + [CH2]CO,81.5
C-C,[CH2]CN(C)C=C + [CH2]O,88.2
C-O,[CH2]CCN(C)C=C + [OH] (hydroxyl radical),95.6
C-H,[CH]=CN(C)CCCO + [H] (hydrogen atom),113.2
C-H,C=[C]N(C)CCCO + [H] (hydrogen atom),107.9
C-H,[CH2]N(C=C)CCCO + [H] (hydrogen atom),91.0
C-H,C=CN(C)[CH]CCO + [H] (hydrogen atom),92.1
C-H,C=CN(C)C[CH]CO + [H] (hydrogen atom),100.3
C-H,C=CN(C)CC[CH]O + [H] (hydrogen atom),93.6
O-H,C=CN(C)CCC[O] + [H] (hydrogen atom),106.4

## C=CCC(=O)Nc1cccc(N)c1

bond,radicals formed,enthalpy of homolysis (kcal/mol)
C-C,[CH]=C (vinyl radical) + [CH2]C(=O)Nc1cccc(N)c1,97.1
C-C,[CH2]C=C (allyl radical) + Nc1cccc(N[C]=O)c1,73.2
C-N,C=CC[C]=O + [NH]c1cccc(N)c1,84.8
C-N,C=CCC([NH])=O + Nc1c[c]ccc1,112.3
C-N,C=CCC(=O)Nc1c[c]ccc1 + [NH2] (amino radical),104.7
C-H,[CH]=CCC(=O)Nc1cccc(N)c1 + [H] (hydrogen atom),111.4
C-H,C=[C]CC(=O)Nc1cccc(N)c1 + [H] (hydrogen atom),108.2
C-H,C=C[CH]C(=O)Nc1cccc(N)c1 + [H] (hydrogen atom),82.3
N-H,C=CCC(=O)[N]c1cccc(N)c1 + [H] (hydrogen atom),97.1
C-H,C=CCC(=O)Nc1[c]ccc(N)c1 + [H] (hydrogen atom),114.2
C-H,C=CCC(=O)Nc1c[c]cc(N)c1 + [H] (hydrogen atom),112.6
C-H,C=CCC(=O)Nc1cc[c]c(N)c1 + [H] (hydrogen atom),113.9
N-H,C=CCC(=O)Nc1cccc([NH])c1 + [H] (hydrogen atom),91.5
C-H,C=CCC(=O)Nc1[c]c(N)ccc1 + [H] (hydrogen atom),113.8

## CS(=O)(=O)c1ccc(O)o1

bond,radicals formed,enthalpy of homolysis (kcal/mol)
C-S,[CH3] (methyl radical) + O=[S](=O)c1ccc(O)o1,72.8
C-O,CS(=O)(=O)c1cc[c]o1 + [OH] (hydroxyl radical),119.4
C-H,[CH2]S(=O)(=O)c1ccc(O)o1 + [H] (hydrogen atom),103.6
C-H,CS(=O)(=O)c1[c]cc(O)o1 + [H] (hydrogen atom),121.4
C-H,CS(=O)(=O)c1c[c]c(O)o1 + [H] (hydrogen atom),122.1
O-H,CS(=O)(=O)c1ccc([O])o1 + [H] (hydrogen atom),70.3